Calculated bond dissociation enthalpy by substituent (isolated molecules, 298.15 K, ±0.6 kcal/mol):

substituent	molecule	product	bond dissociation enthalpy (kcal/mol)
isopropyl	CC(C)c1cccc(S(=O)(=O)NCC(N)=O)c1	CC(C)c1[c]ccc(S(=O)(=O)NCC(N)=O)c1 + [H]	112.0
acetyl	CC(=O)c1cccc(S(=O)(=O)NCC(N)=O)c1	CC(=O)c1[c]ccc(S(=O)(=O)NCC(N)=O)c1 + [H]	112.4
carbamoyl	NC(=O)CNS(=O)(=O)c1cccc(C(N)=O)c1	NC(=O)CNS(=O)(=O)c1cc[c]c(C(N)=O)c1 + [H]	112.5
vinyl	C=Cc1cccc(S(=O)(=O)NCC(N)=O)c1	C=Cc1[c]ccc(S(=O)(=O)NCC(N)=O)c1 + [H]	113.2
amino	NC(=O)CNS(=O)(=O)c1cccc(N)c1	NC(=O)CNS(=O)(=O)c1cc[c]c(N)c1 + [H]	113.5
methylthio	CSc1cccc(S(=O)(=O)NCC(N)=O)c1	CSc1[c]ccc(S(=O)(=O)NCC(N)=O)c1 + [H]	113.7
mercapto	NC(=O)CNS(=O)(=O)c1cccc(S)c1	NC(=O)CNS(=O)(=O)c1cc[c]c(S)c1 + [H]	113.7
chloro	NC(=O)CNS(=O)(=O)c1cccc(Cl)c1	NC(=O)CNS(=O)(=O)c1cc[c]c(Cl)c1 + [H]	114.2
cyano	N#Cc1cccc(S(=O)(=O)NCC(N)=O)c1	N#Cc1[c]ccc(S(=O)(=O)NCC(N)=O)c1 + [H]	114.9
acetoxy	CC(=O)Oc1cccc(S(=O)(=O)NCC(N)=O)c1	CC(=O)Oc1[c]ccc(S(=O)(=O)NCC(N)=O)c1 + [H]	115.1
methylsulfonyl	CS(=O)(=O)c1cccc(S(=O)(=O)NCC(N)=O)c1	CS(=O)(=O)c1[c]ccc(S(=O)(=O)NCC(N)=O)c1 + [H]	115.1
nitro	NC(=O)CNS(=O)(=O)c1cccc([N+](=O)[O-])c1	NC(=O)CNS(=O)(=O)c1cc[c]c([N+](=O)[O-])c1 + [H]	116.0

substituent	molecule	product	bond dissociation enthalpy (kcal/mol)
aminomethyl	NCC(F)NC(=O)c1ccccc1	NCC(F)NC(=O)c1c[c]ccc1 + [H]	112.8
benzyl	O=C(NC(F)Cc1ccccc1)c1ccccc1	O=C(NC(F)Cc1ccccc1)c1c[c]ccc1 + [H]	112.9
dimethylamino	CN(C)C(F)NC(=O)c1ccccc1	CN(C)C(F)NC(=O)c1c[c]ccc1 + [H]	112.9
ethyl	CCC(F)NC(=O)c1ccccc1	CCC(F)NC(=O)c1c[c]ccc1 + [H]	112.9
phenyl	O=C(NC(F)c1ccccc1)c1ccccc1	O=C(NC(F)c1ccccc1)c1c[c]ccc1 + [H]	112.9
cyclopropyl	O=C(NC(F)C1CC1)c1ccccc1	O=C(NC(F)C1CC1)c1c[c]ccc1 + [H]	112.9
acetyl	CC(=O)C(F)NC(=O)c1ccccc1	CC(=O)C(F)NC(=O)c1c[c]ccc1 + [H]	113.0
amino	NC(F)NC(=O)c1ccccc1	NC(F)NC(=O)c1c[c]ccc1 + [H]	113.0
acetoxy	CC(=O)OC(F)NC(=O)c1ccccc1	CC(=O)OC(F)NC(=O)c1c[c]ccc1 + [H]	113.0
carboxy	O=C(NC(F)C(=O)O)c1ccccc1	O=C(NC(F)C(=O)O)c1c[c]ccc1 + [H]	113.1
formyl	O=CC(F)NC(=O)c1ccccc1	O=CC(F)NC(=O)c1c[c]ccc1 + [H]	113.1
methylsulfonyl	CS(=O)(=O)C(F)NC(=O)c1ccccc1	CS(=O)(=O)C(F)NC(=O)c1c[c]ccc1 + [H]	113.3

substituent	molecule	product	bond dissociation enthalpy (kcal/mol)
dimethylamino	CN(C)CCN(C)C	CN(C)[CH]CN(C)C + [H]	89.9
tert-butyl	CN(C)CCC(C)(C)C	CN(C)[CH]CC(C)(C)C + [H]	91.0
4-cyanophenyl	CN(C)CCc1ccc(C#N)cc1	CN(C)[CH]Cc1ccc(C#N)cc1 + [H]	91.4
isopropyl	CC(C)CCN(C)C	CC(C)C[CH]N(C)C + [H]	91.8
H	CCN(C)C	C[CH]N(C)C + [H]	91.9
4-methoxyphenyl	COc1ccc(CCN(C)C)cc1	COc1ccc(C[CH]N(C)C)cc1 + [H]	92.0
fluoromethyl	CN(C)CCCF	CN(C)[CH]CCF + [H]	92.2
phenyl	CN(C)CCc1ccccc1	CN(C)[CH]Cc1ccccc1 + [H]	92.3
cyanomethyl	CN(C)CCCC#N	CN(C)[CH]CCC#N + [H]	92.5
aminomethyl	CN(C)CCCN	CN(C)[CH]CCN + [H]	92.8
carboxymethyl	CN(C)CCCC(=O)O	CN(C)[CH]CCC(=O)O + [H]	93.2
hydroxymethyl	CN(C)CCCO	CN(C)[CH]CCO + [H]	93.2